Enthalpies of isomers, computed (gas phase, 298.15 K)

C13H15NO2 (±0.03 eV)

isomer,enthalpy above the lowest of these (eV)
C=C(C)[C@@H](O)[C@H](O)Cc1ccc(C#N)cc1,0.574
N#Cc1ccc([C@@H](O)[C@@H](O)CC2CC2)cc1,0.985
CC(C)CC(=O)[C@@H](O)c1ccc(C#N)cc1,0.000
C=CCC[C@@H](O)[C@@H](O)c1ccc(C#N)cc1,0.733

C3H5N3OS2 (±0.018 eV)

isomer,enthalpy above the lowest of these (eV)
OCCSc1nnsn1,0.000
ONc1nnsc1CS,1.486

C8H9F3O3 (±0.01 eV)

isomer,enthalpy above the lowest of these (eV)
C=C(CO/C=C/OC(F)(F)F)C(C)=O,0.006
C=C(CO/C=C\OC(F)(F)F)C(C)=O,0.000

C6H11NO2 (±0.008 eV)

isomer,enthalpy above the lowest of these (eV)
C=C[C@@H](N)OC/C=C/O,0.182
C=C[C@@H](N)OC/C=C\O,0.000

C8H8F2 (±0.009 eV)

isomer,enthalpy above the lowest of these (eV)
C#CC/C=C/C(=C)C(F)F,0.000
C#CC/C=C\C(=C)C(F)F,0.152

C12H12OS (±0.01 eV)

isomer,enthalpy above the lowest of these (eV)
CC#Cc1cccc(/C=C/[S@@](C)=O)c1,0.000
CC#Cc1cccc(/C=C\[S@@](C)=O)c1,0.179

C12H10N4O4S (±0.013 eV)

isomer,enthalpy above the lowest of these (eV)
O=C(N[C@@H]1C[C@@H]2CS[C@]2(C#C[N+](=O)[O-])O1)c1ncccn1,0.000
O=C(N[C@@H]1C[C@H]2CS[C@@]2(C#C[N+](=O)[O-])O1)c1ncccn1,0.004
O=C(N[C@@H]1C[C@H]2CS[C@]2(C#C[N+](=O)[O-])O1)c1ncccn1,1.139
O=C(N[C@@H]1C[C@@H]2CS[C@@]2(C#C[N+](=O)[O-])O1)c1ncccn1,1.067

C9H10ClN (±0.009 eV)

isomer,enthalpy above the lowest of these (eV)
C[N@@]1C[C@@H]1c1ccc(Cl)cc1,0.000
C[N@@]1C[C@H]1c1ccc(Cl)cc1,0.150